Computed proton affinities (isolated molecules, 298.15 K, machine-learned potential, ±2 kJ/mol)

CC(=O)CBCCCl:

| ion formed | atom | proton affinity (kJ/mol) |
| --- | --- | --- |
| CC(=[OH+])CBCCCl | O | 850.5 |

CCOC1CCN(CCCc2ccccn2)CO1:

| ion formed | atom | proton affinity (kJ/mol) |
| --- | --- | --- |
| CCOC1CCN(CCCc2cccc[nH+]2)CO1 | N | 1026.4 |

CSc1ccc(S)nc1:

| ion formed | atom | proton affinity (kJ/mol) |
| --- | --- | --- |
| CSc1ccc(S)[nH+]c1 | N | 928.7 |
| C[SH+]c1ccc(S)nc1 | S | 825.6 |
| CSc1ccc([SH2+])nc1 | S | 798.1 |

C#CC(SC)n1cc(C(Br)=NO)cn1:

| ion formed | atom | proton affinity (kJ/mol) |
| --- | --- | --- |
| C#CC(SC)n1cc(C(Br)=NO)c[nH+]1 | N | 915.6 |
| C#CC(SC)n1cc(C(Br)=[NH+]O)cn1 | N | 877.4 |
| C#CC([SH+]C)n1cc(C(Br)=NO)cn1 | S | 830.7 |
| C#CC(SC)n1cc(C(Br)=N[OH2+])cn1 | O | 757.1 |

C=CC=C(N)C(=O)c1ccncc1:

| ion formed | atom | proton affinity (kJ/mol) |
| --- | --- | --- |
| C=CC=C(N)C(=O)c1cc[nH+]cc1 | N | 932.5 |
| C=CC=C([NH3+])C(=O)c1ccncc1 | N | 881.4 |
| C=CC=C(N)C(=[OH+])c1ccncc1 | O | 873.6 |

CCCNc1cccc(C(N)=O)c1:

| ion formed | atom | proton affinity (kJ/mol) |
| --- | --- | --- |
| CCC[NH2+]c1cccc(C(N)=O)c1 | N | 922.9 |
| CCCNc1cccc(C(N)=[OH+])c1 | O | 918.2 |

COC(=O)c1ccnc(C(=O)O)c1:

| ion formed | atom | proton affinity (kJ/mol) |
| --- | --- | --- |
| COC(=O)c1cc[nH+]c(C(=O)O)c1 | N | 909.3 |
| COC(=O)c1ccnc(C(O)=[OH+])c1 | O | 843.7 |
| COC(=[OH+])c1ccnc(C(=O)O)c1 | O | 793.3 |
| C[OH+]C(=O)c1ccnc(C(=O)O)c1 | O | 706.4 |

CCC(O)(C#N)NC(C)=O:

| ion formed | atom | proton affinity (kJ/mol) |
| --- | --- | --- |
| CCC(O)(C#N)NC(C)=[OH+] | O | 851.0 |
| CCC(O)(C#[NH+])NC(C)=O | N | 812.7 |